# Reaction enthalpies from bond strengths (calculated, isolated molecules, 298.15 K, bond dissociation enthalpies in kcal/mol, from a machine-learned potential, ±0.5 kcal/mol)

Nc1ccc(CNC(=O)CC(F)F)cc1 + [H][H] -> CC(F)F + Nc1ccc(CNC=O)cc1
Broken: C-C in Nc1ccc(CNC(=O)CC(F)F)cc1 89.6, H-H in [H][H] 104.1
Formed: C-H in CC(F)F 104.9, C-H in Nc1ccc(CNC=O)cc1 94.1
ΔH = 193.7 - 199.0 = -5.3 kcal/mol

CC(=O)OCNCF + O -> CC(=O)OCO + NCF
Broken: C-N in CC(=O)OCNCF 90.5, O-H in O 118.6
Formed: C-O in CC(=O)OCO 100.7, N-H in NCF 104.0
ΔH = 209.1 - 204.7 = 4.4 kcal/mol